## Computed electron affinities of radicals (isolated molecules, 298.15 K, ±0.02 eV)

radical,anion,electron affinity (eV)
CCCN(C)C(=O)[CH]NC(C)=O,CCCN(C)C(=O)[CH-]NC(C)=O,1.539
CCCN(C)C(=O)C[N]C(C)=O,CCCN(C)C(=O)C[N-]C(C)=O,2.991
[CH2]C(=O)NCC(=O)N(C)CCC,[CH2-]C(=O)NCC(=O)N(C)CCC,1.807